Reaction energies, computed (isolated molecules, 298.15 K, ±3 kJ/mol):

| reaction | type | ΔH (kJ/mol) |
| --- | --- | --- |
| CSc1cccc(Br)c1C(=O)O + hydrogen peroxide (OO) ⇌ CS(=O)c1cccc(Br)c1C(=O)O + water (O) | oxidation of the sulfur atom with hydrogen peroxide | -213 |
| CSc1cccc(Br)c1C(=O)O + hydrogen chloride (Cl) ⇌ CSc1cccc(Cl)c1C(=O)O + hydrogen bromide (Br) | exchange of bromine for chlorine | 5 |
| CSc1cccc(Br)c1C(=O)O ⇌ CSc1cccc(Br)c1 + carbon dioxide (O=C=O) | loss of carbon dioxide | -47 |
| CSc1cccc(Br)c1C(=O)O + nitric acid (O[N+](=O)[O-]) ⇌ CSc1c([N+](=O)[O-])ccc(Br)c1C(=O)O + water (O) | nitration of the aromatic ring with nitric acid | -101 |